## Reaction enthalpies from bond strengths (calculated, isolated molecules, 298.15 K, bond dissociation enthalpies in kcal/mol, ±0.4 kcal/mol)

CCC(O)O + ClCl → Cl + OC(O)CCCl: ΔH -28.6 kcal/mol
  broken: H-C in CCC(O)O 101.2, Cl-Cl in ClCl 57.8
  formed: H-Cl in Cl 103.0, C-Cl in OC(O)CCCl 84.6